**Electron affinities of radicals (computed, gas phase, 298.15 K, machine-learned potential, ±0.02 eV)**

| radical | anion | electron affinity (eV) |
| --- | --- | --- |
| [NH]CCP | [NH-]CCP | 0.992 |
| CC[C]1CC(C2CC2)OC1=O | CC[C-]1CC(C2CC2)OC1=O | 1.636 |
| CSc1ccncc1[NH] | CSc1ccncc1[NH-] | 2.044 |
| [CH2]S(=O)(=O)OCCc1ccccc1 | [CH2-]S(=O)(=O)OCCc1ccccc1 | 2.464 |
| COCC(O)C[O] | COCC(O)C[O-] | 2.510 |
| COCC([O])CO | COCC([O-])CO | 2.550 |
| C#Cc1nc2ccc(C([O])=O)cc2[nH]1 | C#Cc1nc2ccc(C(=O)[O-])cc2[nH]1 | 3.719 |
| C#CC1=Nc2ccc(C(=O)O)cc2[N]1 | C#Cc1nc2ccc(C(=O)O)cc2[n-]1 | 3.767 |
| [C]#Cc1nc2ccc(C(=O)O)cc2[nH]1 | [C-]#Cc1nc2ccc(C(=O)O)cc2[nH]1 | 3.918 |